Geometry of CC(=O)[C@@H]1CCC[C@@H](N(C)C)N1, C9H18N2O, calculated (gas phase, Å, at the energy minimum)

30
C9H18N2O
C 1.0833 0.8480 0.1607
H 1.2408 -0.3125 -1.5534
H 2.0465 1.3233 -0.0870
H -0.6258 -1.1874 -0.0734
H 2.0483 -0.3234 3.1553
C -1.7535 0.5737 -0.4936
H 0.4020 2.4390 1.4816
H -2.7607 -2.1785 -1.3609
H -2.7058 0.0740 -0.3131
C -0.9843 -1.2411 -2.1311
H 1.8154 -1.7286 -0.0596
H 3.1987 -0.7593 0.4881
C -1.3121 1.3288 0.7596
N 1.2931 -0.1488 1.2247
H 2.3862 -1.8814 1.5968
O -0.1143 -1.4892 -2.9386
N 0.5752 0.2628 -1.0590
H 2.6980 1.0681 2.2713
H -3.0486 -0.9418 -2.5734
C -0.6784 -0.4370 -0.8837
H -2.4015 -2.5165 -3.0772
C -2.3871 -1.7632 -2.2961
H -2.0280 2.1187 0.9905
H 0.0654 2.6594 -0.2252
H 1.0386 1.0921 2.9041
H -1.8870 1.2746 -1.3216
H -1.3031 0.6383 1.6056
C 2.2225 -1.1762 0.7846
C 1.7949 0.4613 2.4449
C 0.0812 1.9229 0.5791

Rotational constants (GHz): 1.499, 0.656, 0.530